Enthalpies of isomers of C11H19ClN2OS (computed, isolated molecules, 298.15 K, machine-learned potential, ±0.3 kcal/mol)

| isomer | ΔH relative to the lowest isomer listed (kcal/mol) |
| --- | --- |
| N[C@@H]1[C@H](Cl)CS[C@@H]1NC(=O)C1CCCCC1 | 0.0 |
| N[C@@H]1[C@@H](Cl)CS[C@@H]1NC(=O)C1CCCCC1 | 0.5 |
| N[C@H]1[C@H](Cl)CS[C@@H]1NC(=O)C1CCCCC1 | 0.8 |
| N[C@@H]1[C@H](Cl)CS[C@H]1NC(=O)C1CCCCC1 | 3.3 |